# Enthalpies of homolysis (computed, gas phase, 298.15 K, from a machine-learned potential, ±0.5 kcal/mol)

## Cc1ccc(-c2ccc(CN)cc2)cc1

bond	radicals formed	enthalpy of homolysis (kcal/mol)
C-C	[CH3] + NCc1ccc(-c2cc[c]cc2)cc1	103.4
C-C	Cc1cc[c]cc1 + NCc1cc[c]cc1	118.5
C-C	Cc1ccc(-c2cc[c]cc2)cc1 + [CH2]N	95.4
C-N	[CH2]c1ccc(-c2ccc(C)cc2)cc1 + [NH2]	72.3
C-H	[CH2]c1ccc(-c2ccc(CN)cc2)cc1 + [H]	88.7
C-H	Cc1[c]cc(-c2ccc(CN)cc2)cc1 + [H]	112.3
C-H	Cc1c[c]c(-c2ccc(CN)cc2)cc1 + [H]	112.3
C-H	Cc1ccc(-c2[c]cc(CN)cc2)cc1 + [H]	112.1
C-H	Cc1ccc(-c2c[c]c(CN)cc2)cc1 + [H]	112.3
C-H	Cc1ccc(-c2ccc([CH]N)cc2)cc1 + [H]	79.5
N-H	Cc1ccc(-c2ccc(C[NH])cc2)cc1 + [H]	100.0

## CC(=O)CNCCc1ccccc1

bond	radicals formed	enthalpy of homolysis (kcal/mol)
C-C	[CH3] + O=[C]CNCCc1ccccc1	84.2
C-C	C[C]=O + [CH2]NCCc1ccccc1	75.2
C-N	[CH2]C(C)=O + [NH]CCc1ccccc1	77.5
C-N	CC(=O)C[NH] + [CH2]Cc1ccccc1	83.5
C-C	[CH2]NCC(C)=O + [CH2]c1ccccc1	69.9
C-C	[CH2]CNCC(C)=O + [c]1ccccc1	103.2
C-H	[CH2]C(=O)CNCCc1ccccc1 + [H]	97.0
C-H	CC(=O)[CH]NCCc1ccccc1 + [H]	74.1
N-H	CC(=O)C[N]CCc1ccccc1 + [H]	96.5
C-H	CC(=O)CN[CH]Cc1ccccc1 + [H]	91.3
C-H	CC(=O)CNC[CH]c1ccccc1 + [H]	90.8
C-H	CC(=O)CNCCc1[c]cccc1 + [H]	112.3
C-H	CC(=O)CNCCc1c[c]ccc1 + [H]	112.3
C-H	CC(=O)CNCCc1cc[c]cc1 + [H]	112.9

## O=C(O)CC1CCCC1

bond	radicals formed	enthalpy of homolysis (kcal/mol)
C-O	O=[C]CC1CCCC1 + [OH]	109.4
C-C	O=[C]O + [CH2]C1CCCC1	93.2
C-C	[CH2]C(=O)O + [CH]1CCCC1	82.9
O-H	[O]C(=O)CC1CCCC1 + [H]	109.4
C-H	O=C(O)[CH]C1CCCC1 + [H]	93.7
C-H	O=C(O)C[C]1CCCC1 + [H]	95.2
C-H	O=C(O)CC1[CH]CCC1 + [H]	96.7
C-H	O=C(O)CC1C[CH]CC1 + [H]	96.3

## O=C(O)C(CCO)C1CO1

bond	radicals formed	enthalpy of homolysis (kcal/mol)
C-O	O=[C]C(CCO)C1CO1 + [OH]	108.5
C-C	O=[C]O + OCC[CH]C1CO1	89.2
C-C	O=C(O)[CH]C1CO1 + [CH2]CO	83.0
C-C	[CH2]C(C(=O)O)C1CO1 + [CH2]O	89.0
C-O	[CH2]CC(C(=O)O)C1CO1 + [OH]	95.6
C-C	O=C(O)[CH]CCO + [CH]1CO1	88.6
O-H	[O]C(=O)C(CCO)C1CO1 + [H]	109.8
C-H	O=C(O)[C](CCO)C1CO1 + [H]	89.2
C-H	O=C(O)C([CH]CO)C1CO1 + [H]	99.9
C-H	O=C(O)C(C[CH]O)C1CO1 + [H]	95.6
O-H	[O]CCC(C(=O)O)C1CO1 + [H]	106.1
C-H	O=C(O)C(CCO)[C]1CO1 + [H]	103.9
C-H	O=C(O)C(CCO)C1[CH]O1 + [H]	104.8

## C=Cc1nccc(B(O)O)n1

bond	radicals formed	enthalpy of homolysis (kcal/mol)
C-C	[CH]=C + OB(O)c1ccn[c]n1	114.8
C-B	C=Cc1n[c]ccn1 + O[B]O	113.5
B-O	C=Cc1nccc([B]O)n1 + [OH]	154.9
C-H	[CH]=Cc1nccc(B(O)O)n1 + [H]	112.5
C-H	C=[C]c1nccc(B(O)O)n1 + [H]	108.5
C-H	C=Cc1n[c]cc(B(O)O)n1 + [H]	105.9
C-H	C=Cc1nc[c]c(B(O)O)n1 + [H]	115.1
O-H	C=Cc1nccc(B([O])O)n1 + [H]	120.8

## CCCC(=O)N(C)COC(F)(F)F

bond	radicals formed	enthalpy of homolysis (kcal/mol)
C-C	[CH3] + [CH2]CC(=O)N(C)COC(F)(F)F	89.9
C-C	[CH2]C + [CH2]C(=O)N(C)COC(F)(F)F	86.1
C-C	[CH2]CC + CN([C]=O)COC(F)(F)F	86.6
C-N	CCC[C]=O + C[N]COC(F)(F)F	92.1
C-N	CCCC(=O)[N]COC(F)(F)F + [CH3]	92.4
C-N	CCCC(=O)[N]C + [CH2]OC(F)(F)F	92.5
C-O	[CH2]N(C)C(=O)CCC + [O]C(F)(F)F	93.9
C-O	CCCC(=O)N(C)C[O] + F[C](F)F	103.6
C-F	CCCC(=O)N(C)CO[C](F)F + [F]	128.1
C-H	[CH2]CCC(=O)N(C)COC(F)(F)F + [H]	101.9
C-H	C[CH]CC(=O)N(C)COC(F)(F)F + [H]	99.1
C-H	CC[CH]C(=O)N(C)COC(F)(F)F + [H]	94.8
C-H	[CH2]N(COC(F)(F)F)C(=O)CCC + [H]	95.5
C-H	CCCC(=O)N(C)[CH]OC(F)(F)F + [H]	96.7

## O=C(c1ccccc1)C1CCN1

bond	radicals formed	enthalpy of homolysis (kcal/mol)
C-C	O=[C]C1CCN1 + [c]1ccccc1	98.7
C-C	O=[C]c1ccccc1 + [CH]1CCN1	82.1
C-H	O=C(c1[c]cccc1)C1CCN1 + [H]	111.8
C-H	O=C(c1c[c]ccc1)C1CCN1 + [H]	112.7
C-H	O=C(c1cc[c]cc1)C1CCN1 + [H]	112.8
C-H	O=C([C]1CCN1)c1ccccc1 + [H]	79.2
C-H	O=C(c1ccccc1)C1[CH]CN1 + [H]	101.1
C-H	O=C(c1ccccc1)C1C[CH]N1 + [H]	95.4
N-H	O=C(c1ccccc1)C1CC[N]1 + [H]	95.7